# Electron affinities of radicals (computed, gas phase, 298.15 K, ±0.5 kcal/mol)

radical: anion | electron affinity (kcal/mol)
[C]#CCCOC(=O)C=CBr: [C-]#CCCOC(=O)C=CBr | 73.7
C=CC(=O)OCB([O])O: C=CC(=O)OCB([O-])O | 74.3
C=C(C)COC(=O)C=CC([NH])=O: C=C(C)COC(=O)C=CC([NH-])=O | 76.6